Reaction thermochemistry (calculated, isolated molecules, 298.15 K, ±0.02 eV)

reaction                                    type                                        ΔH (eV)  ΔG (eV)  log10 K
CCC(Br)CC=O + CO -> CCC(Br)CC(O)OC          addition of methanol to the carbonyl group  -0.538   0.024    -0.4
CCC(Br)CC=O + ClCl -> CC(Cl)C(Br)CC=O + Cl  chlorination of a saturated carbon          -1.259   -1.217   20.6